## Reaction enthalpies from bond strengths (calculated, isolated molecules, 298.15 K, bond dissociation enthalpies in kJ/mol, ±2 kJ/mol)

FC(Cl)C1CC1 + hydrogen bromide, Br → bromocyclopropane, BrC1CC1 + FCCl
Broken: C-C in FC(Cl)C1CC1 424, Br-H in hydrogen bromide, Br 365
Formed: C-Br in bromocyclopropane, BrC1CC1 324, C-H in FCCl 414
ΔH = 789 - 738 = 51 kJ/mol

C=CCOC=CC=O + bromine, BrBr → O=CBr + C=CCOC=CBr
Broken: C-C in C=CCOC=CC=O 422, Br-Br in bromine, BrBr 192
Formed: C-Br in O=CBr 283, C-Br in C=CCOC=CBr 333
ΔH = 614 - 616 = -2 kJ/mol

CC(=O)OC=CCO + hydrogen chloride, Cl → CC(=O)OC=CCl + methanol, CO
Broken: C-C in CC(=O)OC=CCO 419, Cl-H in hydrogen chloride, Cl 431
Formed: C-Cl in CC(=O)OC=CCl 401, C-H in methanol, CO 402
ΔH = 850 - 803 = 47 kJ/mol

C=CC(O)C(=O)O + chlorine, ClCl → O=C(O)C(O)Cl + vinyl chloride, C=CCl
Broken: C-C in C=CC(O)C(=O)O 357, Cl-Cl in chlorine, ClCl 242
Formed: C-Cl in O=C(O)C(O)Cl 286, C-Cl in vinyl chloride, C=CCl 396
ΔH = 599 - 682 = -83 kJ/mol

CSC=CC(C=O)CF + hydrogen peroxide, OO → water, O + CSC=CC(CF)C(=O)O
Broken: H-C in CSC=CC(C=O)CF 377, O-O in hydrogen peroxide, OO 210
Formed: H-O in water, O 496, C-O in CSC=CC(CF)C(=O)O 458
ΔH = 587 - 954 = -367 kJ/mol